Bond strengths (computed, isolated molecules, 298.15 K, some bonds left out, ±0.02 eV)

**CCC=CC(=O)COC**

bond,radicals formed,bond dissociation enthalpy (eV)
C-C,[CH3] + [CH2]C=CC(=O)COC,3.112
C-O,[CH2]C(=O)C=CCC + C[O],3.373
C-C,CCC=C[C]=O + [CH2]OC,3.376
C-H,C[CH]C=CC(=O)COC + [H],3.518
C-O,CCC=CC(=O)C[O] + [CH3],3.585
C-H,CCC=CC(=O)[CH]OC + [H],3.630
C-H,[CH2]OCC(=O)C=CCC + [H],4.178
C-C,[CH]=CCC + COC[C]=O,4.202
C-C,[CH2]C + [CH]=CC(=O)COC,4.398
C-H,[CH2]CC=CC(=O)COC + [H],4.424
C-H,CC[C]=CC(=O)COC + [H],4.676
C-H,CCC=[C]C(=O)COC + [H],4.740

**CCC=CC(=O)CSC**

bond,radicals formed,bond dissociation enthalpy (eV)
C-S,[CH2]C(=O)C=CCC + C[S],2.936
C-C,[CH3] + [CH2]C=CC(=O)CSC,3.137
C-S,CCC=CC(=O)C[S] + [CH3],3.259
C-C,CCC=C[C]=O + [CH2]SC,3.292
C-H,CCC=CC(=O)[CH]SC + [H],3.644
C-H,[CH2]SCC(=O)C=CCC + [H],4.099
C-C,[CH]=CCC + CSC[C]=O,4.257
C-C,[CH2]C + [CH]=CC(=O)CSC,4.399
C-H,[CH2]CC=CC(=O)CSC + [H],4.435
C-H,CC[C]=CC(=O)CSC + [H],4.660
C-H,CCC=[C]C(=O)CSC + [H],4.697